# Computed enthalpies of homolysis (isolated molecules, 298.15 K, from a machine-learned potential, ±2 kJ/mol)

## CN(C)CN(C)c1nonc1N(N)C=O

| bond | radicals formed | enthalpy of homolysis (kJ/mol) |
| --- | --- | --- |
| C-N | C[N]CN(C)C + NN(C=O)c1[c]non1 | 434.8 |
| C-H | CN(C)CN(C)c1nonc1N(N)[C]=O + [H] | 403.0 |
| C-H | [CH2]N(CN(C)C)c1nonc1N(N)C=O + [H] | 396.8 |
| C-H | [CH2]N(C)CN(C)c1nonc1N(N)C=O + [H] | 391.3 |
| C-H | CN(C)[CH]N(C)c1nonc1N(N)C=O + [H] | 384.1 |
| N-H | CN(C)CN(C)c1nonc1N([NH])C=O + [H] | 363.6 |
| C-N | CN(C)CN(C)c1[c]non1 + N[N]C=O | 355.9 |
| C-N | [CH3] + C[N]CN(C)c1nonc1N(N)C=O | 343.9 |
| C-N | C[N]C + [CH2]N(C)c1nonc1N(N)C=O | 320.9 |
| C-N | CN(C)C[N]c1nonc1N(N)C=O + [CH3] | 311.2 |
| C-N | [CH2]N(C)C + C[N]c1nonc1N(N)C=O | 291.4 |
| C-N | CN(C)CN(C)c1nonc1[N]N + [CH]=O | 285.5 |
| N-N | CN(C)CN(C)c1nonc1[N]C=O + [NH2] | 268.9 |

## CCc1cccc(OCCc2ccccc2)c1

| bond | radicals formed | enthalpy of homolysis (kJ/mol) |
| --- | --- | --- |
| C-H | CCc1[c]ccc(OCCc2ccccc2)c1 + [H] | 474.9 |
| C-H | CCc1cccc(OCCc2cc[c]cc2)c1 + [H] | 472.5 |
| C-H | CCc1cc[c]c(OCCc2ccccc2)c1 + [H] | 472.3 |
| C-H | CCc1cccc(OCCc2[c]cccc2)c1 + [H] | 471.2 |
| C-H | CCc1cccc(OCCc2c[c]ccc2)c1 + [H] | 471.1 |
| C-H | CCc1[c]c(OCCc2ccccc2)ccc1 + [H] | 470.6 |
| C-H | CCc1c[c]cc(OCCc2ccccc2)c1 + [H] | 469.7 |
| C-C | [CH2]COc1cccc(CC)c1 + [c]1ccccc1 | 434.7 |
| C-O | CCc1c[c]ccc1 + [O]CCc1ccccc1 | 426.5 |
| C-C | [CH2]C + [c]1cccc(OCCc2ccccc2)c1 | 426.5 |
| C-H | [CH2]Cc1cccc(OCCc2ccccc2)c1 + [H] | 425.0 |
| C-H | CCc1cccc(O[CH]Cc2ccccc2)c1 + [H] | 404.0 |
| C-H | CCc1cccc(OC[CH]c2ccccc2)c1 + [H] | 375.9 |
| C-H | C[CH]c1cccc(OCCc2ccccc2)c1 + [H] | 367.1 |
| C-C | [CH3] + [CH2]c1cccc(OCCc2ccccc2)c1 | 323.7 |
| C-C | [CH2]Oc1cccc(CC)c1 + [CH2]c1ccccc1 | 319.2 |
| C-O | CCc1cccc([O])c1 + [CH2]Cc1ccccc1 | 283.3 |

## CCC(Cl)OC

| bond | radicals formed | enthalpy of homolysis (kJ/mol) |
| --- | --- | --- |
| C-H | [CH2]CC(Cl)OC + [H] | 425.5 |
| C-H | C[CH]C(Cl)OC + [H] | 411.7 |
| C-H | [CH2]OC(Cl)CC + [H] | 410.7 |
| C-H | CC[C](Cl)OC + [H] | 401.1 |
| C-C | [CH3] + [CH2]C(Cl)OC | 378.2 |
| C-C | [CH2]C + CO[CH]Cl | 372.2 |
| C-O | CC[CH]Cl + C[O] | 370.2 |
| C-Cl | CC[CH]OC + [Cl] | 356.8 |
| C-O | CCC([O])Cl + [CH3] | 355.5 |

## COC(=O)c1cccc2cc(Cl)[nH]c12

| bond | radicals formed | enthalpy of homolysis (kJ/mol) |
| --- | --- | --- |
| C-H | COC(=O)c1cccc2[c]c(Cl)[nH]c12 + [H] | 507.9 |
| C-H | COC(=O)c1[c]ccc2cc(Cl)[nH]c12 + [H] | 477.8 |
| C-C | CO[C]=O + Clc1cc2ccc[c]c2[nH]1 | 474.6 |
| C-H | COC(=O)c1c[c]cc2cc(Cl)[nH]c12 + [H] | 474.5 |
| C-H | COC(=O)c1cc[c]c2cc(Cl)[nH]c12 + [H] | 473.8 |
| C-O | C[O] + O=[C]c1cccc2cc(Cl)[nH]c12 | 425.0 |
| C-Cl | COC(=O)c1cccc2c[c][nH]c12 + [Cl] | 424.7 |
| C-H | [CH2]OC(=O)c1cccc2cc(Cl)[nH]c12 + [H] | 415.4 |
| N-H | COC(=O)c1cccc2c1[N]C(Cl)=C2 + [H] | 410.5 |
| C-O | [CH3] + [O]C(=O)c1cccc2cc(Cl)[nH]c12 | 375.6 |